Calculated conformers (isolated molecules, atoms numbered as in the SMILES, hydrogens last, machine-learned potential, ±0.4 kJ/mol):

**Nc1ccc(C(=O)C(=O)c2ccccc2)cc1**

conformer: shape | ΔE (kJ/mol)
1: H18-N1-C2-C3 -159°; C4-C5-C6-O7 0°; C5-C6-C8-O9 -59°; C6-C8-C10-C11 -5° | 0.00
2: H18-N1-C2-C3 160°; C4-C5-C6-O7 2°; C5-C6-C8-O9 -60°; C6-C8-C10-C11 -6° | 0.34

**Nc1ccc(C(=O)C(=O)c2cccs2)cc1**

1: H17-N1-C2-C3 -24°; C4-C5-C6-O7 -1°; C5-C6-C8-O9 -51°; C6-C8-C10-C11 -2° | 0.00
2: H17-N1-C2-C3 -160°; C4-C5-C6-O7 3°; C5-C6-C8-O9 48°; C6-C8-C10-C11 1° | 0.34
3: H17-N1-C2-C3 -160°; C4-C5-C6-O7 -5°; C5-C6-C8-O9 -39°; C6-C8-C10-C11 -174° | 2.84

**O=C(B(O)O)C(=O)C(F)(F)F**

1: O1-C2-B3-O4 180°; C2-B3-O4-H12 1°; C2-B3-O5-H13 0°; O1-C2-C6-O7 178°; C2-C6-C8-F9 -179°; hydrogen bond O4-H···O7 2.08 Å | 0.00
2: O1-C2-B3-O4 167°; C2-B3-O4-H12 -177°; C2-B3-O5-H13 1°; O1-C2-C6-O7 140°; C2-C6-C8-F9 -164° | 5.69
3: O1-C2-B3-O4 178°; C2-B3-O4-H12 180°; C2-B3-O5-H13 0°; O1-C2-C6-O7 -65°; C2-C6-C8-F9 -12° | 12.34

**O=C(B(O)O)C(=O)C(F)F**

1: O1-C2-B3-O4 169°; C2-B3-O4-H11 0°; C2-B3-O5-H12 180°; O1-C2-C6-O7 -163°; C2-C6-C8-F9 69°; hydrogen bond O4-H···O7 2.00 Å | 0.00
2: O1-C2-B3-O4 -170°; C2-B3-O4-H11 177°; C2-B3-O5-H12 0°; O1-C2-C6-O7 -134°; C2-C6-C8-F9 56° | 2.03
3: O1-C2-B3-O4 176°; C2-B3-O4-H11 -179°; C2-B3-O5-H12 0°; O1-C2-C6-O7 -47°; C2-C6-C8-F9 -153° | 7.42